**Tautomeric equilibria, calculated (gas phase, 298.15 K, ±0.4 kcal/mol)**

| tautomer A | tautomer B | ΔH (A to B) (kcal/mol) | ΔG (A to B) (kcal/mol) |
| --- | --- | --- | --- |
| CC(=O)C1=CCC(C(C)C)=N1 | CC(=O)c1ccc(C(C)C)[nH]1 | -18.5 | -18.5 |
| C=C(O)C1C=CC(=C(C)C)N1 | CC(=O)c1ccc(C(C)C)[nH]1 | -35.9 | -36.2 |
| CC(=O)C1C=CC(C(C)C)=N1 | CC(=O)c1ccc(C(C)C)[nH]1 | -19.9 | -20.0 |
| C=C(O)C1C=CC(C(C)C)=N1 | CC(=O)c1ccc(C(C)C)[nH]1 | -32.2 | -32.8 |
| C=C(O)C1C=CC=N1 | CC(=O)c1ccc[nH]1 | -34.7 | -35.4 |
| CC(=O)C1C=CC=N1 | CC(=O)c1ccc[nH]1 | -22.5 | -22.7 |
| CC(=O)C1=CCC=N1 | CC(=O)c1ccc[nH]1 | -20.6 | -20.6 |
| CC(O)=C1C=CC=N1 | CC(=O)c1ccc[nH]1 | -15.6 | -16.4 |